Computed reaction enthalpies from bond strengths (gas phase, 298.15 K, bond dissociation enthalpies in kcal/mol, ±0.5 kcal/mol)

O=C(O)c1cnn[nH]1 + O → Oc1cnn[nH]1 + O=CO
Broken: C-C in O=C(O)c1cnn[nH]1 114.2, O-H in O 118.6
Formed: C-O in Oc1cnn[nH]1 115.7, C-H in O=CO 98.4
ΔH = 232.8 - 214.1 = 18.7 kcal/mol